Bond dissociation enthalpy by substituent (calculated, isolated molecules, 298.15 K, from a machine-learned potential, ±2 kJ/mol)

substituent: molecule, product, bond dissociation enthalpy (kJ/mol)
methyl: COCc1cccc(C)c1, COCc1c[c]cc(C)c1 + [H], 470.3
H: COCc1ccccc1 (methoxymethylbenzene), COCc1c[c]ccc1 + [H], 470.7
vinyl: C=Cc1cccc(COC)c1, C=Cc1c[c]cc(COC)c1 + [H], 470.8
2-hydroxyethyl: COCc1cccc(CCO)c1, COCc1c[c]cc(CCO)c1 + [H], 471.0
carbamoyl: COCc1cccc(C(N)=O)c1, COCc1c[c]cc(C(N)=O)c1 + [H], 471.8
trifluoromethoxy: COCc1cccc(OC(F)(F)F)c1, COCc1c[c]cc(OC(F)(F)F)c1 + [H], 473.2